## Bonds broken and formed, calculated (isolated molecules, 298.15 K, bond dissociation enthalpies in kcal/mol, machine-learned potential, ±0.5 kcal/mol)

CC(C)CC(C)(O)C#N + C -> CCC(O)(C#N)CC(C)C + [H][H]: ΔH 12.2 kcal/mol
  broken: C-H in CC(C)CC(C)(O)C#N 103.5, C-H in C 104.7
  formed: C-C in CCC(O)(C#N)CC(C)C 91.9, H-H in [H][H] 104.1